**Computed geometry and vibrations (isolated molecules, Å, at the energy minimum)**

CP(C)[C@H]1CNCCc2nnoc21, C8H14N3OP

27
CP(C)[C@H]1CNCCc2nnoc21 C8H14N3OP
C -0.9902 0.6479 0.5655
H -2.0752 -2.0154 0.4714
N -2.7864 1.6998 -0.1208
C -0.8783 1.7644 -1.7671
H 1.4191 0.2890 -1.7224
H 1.5151 1.7593 0.7986
H 1.6572 -3.5652 0.6477
H -1.0803 -2.3218 1.9062
H -1.1662 -3.5204 0.5975
H 1.5315 -2.3811 1.9623
P 0.2819 -1.7061 -0.0495
C 1.4877 0.8152 0.2507
H 2.6091 -2.0885 0.5785
C 1.6492 -2.5017 0.8842
H -1.4479 2.6027 -2.1698
C -1.4960 1.3641 -0.4731
H 0.6785 3.0075 -0.9483
H 2.4111 0.2849 0.4916
H -0.9630 0.9468 -2.4881
H 0.9445 2.4990 -2.6066
N -3.0758 1.2488 1.0144
H 0.4421 -0.1841 1.8562
C 0.5922 2.1603 -1.6315
C 0.3109 -0.0284 0.7809
C -1.1447 -2.4551 0.8256
N 1.5072 1.1291 -1.1650
O -1.9331 0.5490 1.5109

Frequencies (harmonic, cm-1): 39, 62, 91, 136, 189, 197, 207, 225, 239, 274, 278, 309, 334, 366, 400, 480, 550, 647, 659, 684, 691, 708, 728, 731, 762, 765, 829, 864, 880, 912, 942, 954, 969, 994, 1007, 1050, 1105, 1152, 1172, 1189, 1221, 1234, 1273, 1306, 1319, 1334, 1337, 1370, 1380, 1401, 1425, 1441, 1464, 1468, 1474, 1480, 1482, 1489, 1496, 1523, 1659, 3025, 3029, 3030, 3031, 3037, 3040, 3080, 3086, 3092, 3115, 3119, 3129, 3134, 3526
Zero-point energy: 6.064 eV
Entropy at 298.15 K (vibrations below 60 cm^-1 counted as 60): 469.6 J/(mol K)
Rotational constants (GHz): 0.956, 0.672, 0.462

CP(C)[C@H]1CNCO[C@H]1NN, C6H16N3OP

27
CP(C)[C@H]1CNCO[C@H]1NN C6H16N3OP
H 3.4553 0.9860 -0.6939
H -1.8816 -1.7335 0.1185
H -3.3922 1.5832 -1.5603
N -0.2235 -2.3233 1.2366
H -1.0916 3.2093 -1.5921
C 0.9977 0.1619 0.4458
H 0.4838 2.6229 -1.0606
H -0.6841 -2.0717 2.1028
H -3.3578 -0.0367 -0.8810
O 1.4718 -0.6530 1.5259
N 3.1547 0.0245 -0.6057
H 1.1746 1.1754 0.8060
H 1.5921 -2.5338 2.2205
N 1.7406 0.0023 -0.7752
C 1.1760 -2.0362 1.3500
H -3.0168 1.3628 0.1594
C -2.8839 0.9432 -0.8395
C -0.8051 -1.5672 0.1317
H 1.5015 -0.8516 -1.2583
C -0.5895 2.5242 -0.9101
C -0.4978 -0.0660 0.2087
H 1.6744 -2.4095 0.4499
P -1.1092 0.8096 -1.3113
H -1.0153 0.3450 1.0820
H 3.3820 -0.2851 0.3346
H -0.8430 2.8024 0.1147
H -0.4133 -1.9852 -0.7993

Frequencies (harmonic, cm-1): 62, 88, 123, 128, 186, 200, 214, 227, 230, 268, 289, 321, 344, 366, 381, 460, 590, 603, 658, 688, 727, 754, 792, 824, 845, 872, 900, 926, 942, 954, 963, 972, 1018, 1036, 1084, 1139, 1161, 1182, 1190, 1237, 1264, 1310, 1322, 1327, 1339, 1351, 1367, 1388, 1401, 1417, 1467, 1471, 1476, 1486, 1492, 1501, 1513, 1519, 1683, 3014, 3021, 3022, 3025, 3035, 3074, 3096, 3110, 3112, 3124, 3135, 3137, 3456, 3518, 3549, 3561
Zero-point energy: 6.449 eV
Entropy at 298.15 K (vibrations below 60 cm^-1 counted as 60): 457.4 J/(mol K)
Rotational constants (GHz): 1.343, 0.756, 0.550

CP(C)[C@H]1CNN[C@H]1[N+](=O)[O-], C5H12N3O2P

23
CP(C)[C@H]1CNN[C@H]1[N+](=O)[O-] C5H12N3O2P
N 1.3833 -1.6516 -0.9567
P -0.4984 -0.6820 1.2475
N 1.6826 1.6757 -1.2462
N 1.4703 0.5257 -2.0965
C 1.1746 1.3034 0.0720
C 0.0300 0.3270 -0.2177
H -0.8349 0.8877 -0.5884
O 2.5808 -1.5462 -0.7553
H 2.3780 0.1025 -2.2407
O 0.7231 -2.6653 -0.8013
H -2.6001 -1.8651 1.3946
H -2.6867 -0.6324 0.1229
H -0.1502 -0.8463 -2.0773
C 0.6064 -0.4182 -1.4265
H -1.8927 1.3191 1.6226
H 1.9635 0.8055 0.6382
H -1.7654 0.2913 3.0615
H 1.0796 2.3949 -1.6269
H -1.8127 -2.1611 -0.1544
C -1.2143 0.7055 2.2180
H 0.8546 2.1910 0.6129
C -2.0519 -1.3940 0.5793
H -0.4195 1.3329 2.6184

Frequencies (harmonic, cm-1): 52, 76, 83, 126, 144, 197, 202, 223, 239, 281, 313, 320, 347, 458, 523, 653, 691, 721, 731, 779, 796, 832, 845, 879, 882, 909, 934, 966, 970, 994, 1057, 1081, 1142, 1144, 1215, 1251, 1292, 1310, 1316, 1330, 1334, 1362, 1398, 1454, 1467, 1471, 1476, 1486, 1504, 1518, 1620, 3018, 3024, 3027, 3055, 3113, 3114, 3126, 3130, 3131, 3139, 3495, 3537
Zero-point energy: 5.102 eV
Entropy at 298.15 K (vibrations below 60 cm^-1 counted as 60): 452.6 J/(mol K)
Rotational constants (GHz): 1.326, 0.856, 0.625

CP(C)[C@H]1CNN[C@@H]1[N+](=O)[O-], C5H12N3O2P

23
CP(C)[C@H]1CNN[C@@H]1[N+](=O)[O-] C5H12N3O2P
H 2.7041 -0.4026 -0.6105
H -0.4095 0.8908 -0.8511
C 1.9802 -0.7133 -1.3621
O -0.4725 2.9009 1.9058
O 0.7448 2.9762 0.1126
H -0.1538 -2.4533 -2.6454
C -0.3089 0.2135 -0.0020
N 0.0334 0.2939 2.3417
P 0.4660 -1.3781 -0.5653
C -1.6220 -0.0475 0.7498
H -1.5795 -1.8767 -1.7921
H -0.1688 1.0274 3.0090
H 1.5760 0.8291 0.9941
H -2.2260 -0.8438 0.3178
H 1.7608 0.1307 -2.0176
H -0.9298 -1.3955 2.0795
H 2.4389 -1.5089 -1.9486
H -2.2236 0.8618 0.7928
C -0.5581 -1.6211 -2.0704
N 0.2248 2.3901 1.0464
N -1.2026 -0.4195 2.0988
H -0.5704 -0.7286 -2.6981
C 0.4963 0.8747 1.1148

Frequencies (harmonic, cm-1): 34, 52, 67, 139, 150, 190, 203, 212, 248, 274, 284, 330, 350, 452, 616, 660, 696, 718, 730, 759, 807, 828, 839, 874, 887, 912, 925, 959, 968, 988, 1005, 1100, 1129, 1161, 1224, 1233, 1289, 1317, 1320, 1328, 1335, 1348, 1400, 1457, 1465, 1470, 1476, 1483, 1507, 1521, 1616, 3026, 3029, 3050, 3076, 3113, 3116, 3117, 3118, 3129, 3130, 3490, 3536
Zero-point energy: 5.100 eV
Entropy at 298.15 K (vibrations below 60 cm^-1 counted as 60): 456.3 J/(mol K)
Rotational constants (GHz): 1.498, 0.711, 0.585